# Enthalpies of isomers (computed, gas phase, 298.15 K)

## C14H12O2S (±0.7 kcal/mol)

{"isomer": "COC(=O)/C=C/c1cccc(-c2cccs2)c1", "relative_enthalpy_kcal_per_mol": 20.0}
{"isomer": "O=S(=O)(c1ccccc1)[C@@H]1Cc2ccccc21", "relative_enthalpy_kcal_per_mol": 44.5}
{"isomer": "CC(=O)O/C=C\\c1cccc(-c2cccs2)c1", "relative_enthalpy_kcal_per_mol": 18.8}
{"isomer": "CC(=O)Oc1ccc(-c2ccccc2)c(S)c1", "relative_enthalpy_kcal_per_mol": 6.2}
{"isomer": "CSc1ccc(-c2ccccc2)cc1C(=O)O", "relative_enthalpy_kcal_per_mol": 0.0}

## C6H11FN2O5S (±0.2 kcal/mol)

{"isomer": "NC(=O)[C@@]1(F)C[C@@H](S(N)(=O)=O)CCOO1", "relative_enthalpy_kcal_per_mol": 3.4}
{"isomer": "NC(=O)[C@@]1(F)C[C@H](S(N)(=O)=O)CCOO1", "relative_enthalpy_kcal_per_mol": 0.0}

## C7H3ClFN3O (±0.2 kcal/mol)

{"isomer": "N#Cc1c(Cl)ncc(F)c1/C=N/O", "relative_enthalpy_kcal_per_mol": 0.0}
{"isomer": "N#Cc1c(Cl)ncc(F)c1/C=N\\O", "relative_enthalpy_kcal_per_mol": 1.6}

## C5H7NO2 (±0.4 kcal/mol)

{"isomer": "C=C[C@@H](OC)OC#N", "relative_enthalpy_kcal_per_mol": 50.8}
{"isomer": "Cc1nc(CO)co1", "relative_enthalpy_kcal_per_mol": 12.5}
{"isomer": "O=C1NC[C@@H]1[C@H]1CO1", "relative_enthalpy_kcal_per_mol": 40.2}
{"isomer": "CC(=O)/C=C/C(N)=O", "relative_enthalpy_kcal_per_mol": 2.6}
{"isomer": "CC(=O)/C=N/CC=O", "relative_enthalpy_kcal_per_mol": 28.1}
{"isomer": "COC=C=CC(N)=O", "relative_enthalpy_kcal_per_mol": 40.7}
{"isomer": "NC(=O)CC#CCO", "relative_enthalpy_kcal_per_mol": 33.8}
{"isomer": "O=C[C@@H]1CNC(=O)C1", "relative_enthalpy_kcal_per_mol": 0.0}

## C12H14O (±0.2 kcal/mol)

{"isomer": "C=C[C@@H]1CC[C@@H]1Oc1ccccc1", "relative_enthalpy_kcal_per_mol": 1.3}
{"isomer": "C=C[C@@H]1CC[C@H]1Oc1ccccc1", "relative_enthalpy_kcal_per_mol": 0.0}

## C7H13NS (±0.19 kcal/mol)

{"isomer": "CS[C@@H]1C[C@@H]1/C=C\\CN", "relative_enthalpy_kcal_per_mol": 1.8}
{"isomer": "CS[C@@H]1C[C@@H]1/C=C/CN", "relative_enthalpy_kcal_per_mol": 0.6}
{"isomer": "CS[C@@H]1C[C@H]1/C=C/CN", "relative_enthalpy_kcal_per_mol": 0.0}
{"isomer": "CS[C@@H]1C[C@H]1/C=C\\CN", "relative_enthalpy_kcal_per_mol": 1.2}